**Conformers, computed (isolated molecules, atoms numbered as in the SMILES, hydrogens last, machine-learned potential, ±0.004 eV)**

**CS(=O)(=O)CNS(=O)(=O)CS**

conformer: shape | energy above the lowest (eV)
1: C1-S2-C5-N6 68°; S2-C5-N6-S7 -96°; C5-N6-S7-O8 -12°; N6-S7-C10-S11 -61°; S7-C10-S11-H20 -63° | 0.000
2: C1-S2-C5-N6 174°; S2-C5-N6-S7 98°; C5-N6-S7-O8 28°; N6-S7-C10-S11 -53°; S7-C10-S11-H20 92° | 0.002
3: C1-S2-C5-N6 -175°; S2-C5-N6-S7 -100°; C5-N6-S7-O8 -29°; N6-S7-C10-S11 57°; S7-C10-S11-H20 65° | 0.004
4: C1-S2-C5-N6 65°; S2-C5-N6-S7 -141°; C5-N6-S7-O8 41°; N6-S7-C10-S11 -58°; S7-C10-S11-H20 -61° | 0.012
5: C1-S2-C5-N6 70°; S2-C5-N6-S7 -98°; C5-N6-S7-O8 -4°; N6-S7-C10-S11 177°; S7-C10-S11-H20 -65° | 0.059

**CCC(C)(C)[C@@H]1[C@@H](O)CCC[C@@H]1[N+](=O)[O-]**

1: C1-C2-C3-C4 55°; C2-C3-C6-C7 -85°; C6-C7-O8-H29 76°; C11-C12-N13-O14 96°; C3 on C6 equatorial; O8 on C7 equatorial; N13 on C12 axial | 0.000
2: C1-C2-C3-C4 -58°; C2-C3-C6-C7 34°; C6-C7-O8-H29 78°; C11-C12-N13-O14 116°; C3 on C6 equatorial; O8 on C7 equatorial; N13 on C12 axial | 0.089
3: C1-C2-C3-C4 60°; C2-C3-C6-C7 -61°; C6-C7-O8-H29 -179°; C11-C12-N13-O14 -70° | 0.110
4: C1-C2-C3-C4 -67°; C2-C3-C6-C7 50°; C6-C7-O8-H29 -180°; C11-C12-N13-O14 117° | 0.166

**CCC(C)(C)[C@@H]1[C@H](O)CCC[C@@H]1[N+](=O)[O-]**

1: C1-C2-C3-C4 51°; C2-C3-C6-C7 -168°; C6-C7-O8-H29 -51°; C11-C12-N13-O14 -70°; C3 on C6 equatorial; O8 on C7 axial; N13 on C12 axial; hydrogen bond O8-H···O14 1.89 Å | 0.000
2: C1-C2-C3-C4 -57°; C2-C3-C6-C7 46°; C6-C7-O8-H29 -58°; C11-C12-N13-O14 121°; C3 on C6 equatorial; O8 on C7 axial; N13 on C12 axial; hydrogen bond O8-H···O15 1.89 Å | 0.115
3: C1-C2-C3-C4 178°; C2-C3-C6-C7 -166°; C6-C7-O8-H29 -67°; C11-C12-N13-O14 103°; hydrogen bond O8-H···O15 2.02 Å | 0.159
4: C1-C2-C3-C4 -60°; C2-C3-C6-C7 -173°; C6-C7-O8-H29 -32°; C11-C12-N13-O14 119°; hydrogen bond O8-H···O15 1.88 Å | 0.185
5: C1-C2-C3-C4 -64°; C2-C3-C6-C7 -162°; C6-C7-O8-H29 -68°; C11-C12-N13-O14 102°; hydrogen bond O8-H···O15 2.02 Å | 0.200